Wheel of single atoms of C, Cl and Mg, C5Cl4Mg18, calculated

Start (Å):
Mg 5.42 -0.05 0.06
Mg 5.01 1.73 -0.03
Mg 4.17 3.34 0.01
Mg 2.70 4.63 0.09
Mg 1.02 5.21 0.10
Mg -0.82 5.12 0.00
Mg -2.64 4.70 -0.00
Mg -4.08 3.33 -0.01
Mg -4.99 1.92 -0.02
Mg -5.49 -0.06 0.01
Mg -4.96 -1.82 -0.07
Mg -3.95 -3.49 -0.06
Mg -2.79 -4.61 0.00
Mg -0.89 -5.14 0.09
Mg 0.86 -5.27 -0.01
Mg 2.68 -4.76 0.00
Mg 4.09 -3.44 -0.09
Mg 4.95 -1.82 -0.01
C -3.57 -0.01 -0.09
C -1.85 -0.00 0.06
C 0.16 0.04 -0.00
C 1.81 0.00 -0.07
C 3.72 0.02 -0.08
Cl -0.06 -3.57 -0.03
Cl -0.05 -1.82 -0.04
Cl -0.03 1.73 -0.03
Cl 0.02 3.57 -0.00

Relaxed: C5Cl4Mg18
Energy released: 9632 kJ/mol, ±2%

Heated to 2200 K, 1.5 ps at each temperature: C5Cl2Mg11, 2 MgCl and 5 Mg